Computed electron affinities of radicals (isolated molecules, 298.15 K, ±1.9 kJ/mol):

radical: anion | electron affinity (kJ/mol)
- [O]C(=O)c1cscn1: O=C([O-])c1cscn1 | 352.9